Conformers, calculated (isolated molecules, atoms numbered as in the SMILES, hydrogens last, ±0.4 kJ/mol)

CS(=O)(=O)/C=C/C=C/S:

conformer: shape, energy above the lowest (kJ/mol)
1: C1-S2-C5-C6 -113°; C5-C6-C7-C8 179°; C7-C8-S9-H17 0°, 0.00
2: C1-S2-C5-C6 -112°; C5-C6-C7-C8 180°; C7-C8-S9-H17 174°, 0.97
3: C1-S2-C5-C6 113°; C5-C6-C7-C8 -29°; C7-C8-S9-H17 162°, 13.22

CS(=O)(=O)/C=C/C=C\S:

1: C1-S2-C5-C6 111°; C5-C6-C7-C8 179°; C7-C8-S9-H17 179°, 0.00
2: C1-S2-C5-C6 113°; C5-C6-C7-C8 -177°; C7-C8-S9-H17 5°, 0.66
3: C1-S2-C5-C6 -113°; C5-C6-C7-C8 -17°; C7-C8-S9-H17 -173°, 7.30

CS(=O)(=O)/C=C\C=C/S:

1: C1-S2-C5-C6 82°; C5-C6-C7-C8 -171°; C7-C8-S9-H17 -167°, 0.00
2: C1-S2-C5-C6 -92°; C5-C6-C7-C8 174°; C7-C8-S9-H17 168°, 0.08
3: C1-S2-C5-C6 -75°; C5-C6-C7-C8 167°; C7-C8-S9-H17 -9°, 4.16